## Bond dissociation enthalpies, calculated (gas phase, 298.15 K, some bonds left out, ±0.5 kcal/mol)

### O=CCC=Cc1ccncc1

bond: radicals formed | bond dissociation enthalpy (kcal/mol)
- C-C: formyl radical, [CH]=O + [CH2]C=Cc1ccncc1 | 64.1
- C-C: [CH2]C=O + [CH]=Cc1ccncc1 | 93.8
- C-C: [CH]=CCC=O + [c]1ccncc1 | 116.2
- C-H: O=[C]CC=Cc1ccncc1 + hydrogen atom, [H] | 89.2
- C-H: O=C[CH]C=Cc1ccncc1 + hydrogen atom, [H] | 76.7
- C-H: O=CC[C]=Cc1ccncc1 + hydrogen atom, [H] | 109.3
- C-H: O=CCC=[C]c1ccncc1 + hydrogen atom, [H] | 104.8
- C-H: O=CCC=Cc1[c]cncc1 + hydrogen atom, [H] | 112.8
- C-H: O=CCC=Cc1c[c]ncc1 + hydrogen atom, [H] | 107.3

### O=NOC=CCO

- N-O: [N]=O + [O]C=CCO | 17.3
- C-O: [O]N=O + [CH]=CCO | 72.2
- C-C: [CH]=CON=O + [CH2]O | 100.3
- C-O: [CH2]C=CON=O + hydroxyl radical, [OH] | 78.0
- C-H: O=NOC=[C]CO + hydrogen atom, [H] | 112.6
- C-H: O=NOC=C[CH]O + hydrogen atom, [H] | 80.3
- O-H: [O]CC=CON=O + hydrogen atom, [H] | 105.9

### O=NOC=CC[N+](=O)[O-]

- N-O: [N]=O + [O]C=CC[N+](=O)[O-] | 17.7
- C-O: [O]N=O + [CH]=CC[N+](=O)[O-] | 72.5
- C-C: [CH]=CON=O + [CH2][N+](=O)[O-] | 103.0
- C-H: O=NOC=[C]C[N+](=O)[O-] + hydrogen atom, [H] | 114.2
- C-H: O=NOC=C[CH][N+](=O)[O-] + hydrogen atom, [H] | 82.5
- C-N: [CH2]C=CON=O + O=[N+][O-] | 44.4

### O=P(O)(O)C=CCF

- O-P: O=[P](O)C=CCF + hydroxyl radical, [OH] | 120.6
- C-P: O=[P](O)O + [CH]=CCF | 103.0
- C-C: [CH]=CP(=O)(O)O + [CH2]F | 102.8
- C-F: [CH2]C=CP(=O)(O)O + fluorine atom, [F] | 97.2
- O-H: [O]P(=O)(O)C=CCF + hydrogen atom, [H] | 115.0
- C-H: O=P(O)(O)[C]=CCF + hydrogen atom, [H] | 110.4
- C-H: O=P(O)(O)C=[C]CF + hydrogen atom, [H] | 110.0
- C-H: O=P(O)(O)C=C[CH]F + hydrogen atom, [H] | 84.0